Relaxed molecules, computed positions (Å). Atoms in the order of the SMILES, hydrogens last

atom,x (Å),y (Å),z (Å)
O1,-0.206,-1.233,0.233
C2,-0.269,0.004,-0.356
S3,0.664,1.287,0.517
Cl4,0.399,-0.004,-2.027
H5,0.720,-1.432,0.413
H6,-1.315,0.266,-0.452
H7,0.008,1.112,1.673

Bonds of each atom but hydrogen, with their lengths:
O1: C2 1.372, H5 0.964
C2: O1 1.372, S3 1.811, Cl4 1.800, H6 1.083
S3: C2 1.811, H7 1.341
Cl4: C2 1.800

SMILES: O[C@@H](S)Cl

atom,x (Å),y (Å),z (Å)
O1,4.792,2.276,2.025
C2,3.657,1.940,1.803
O3,2.816,1.556,2.787
C4,3.034,1.898,0.457
C5,3.813,2.287,-0.632
C6,3.254,2.278,-1.901
C7,1.937,1.873,-2.082
C8,1.150,1.464,-1.000
C9,-0.219,1.008,-1.246
C10,-0.913,0.236,-0.407
O11,-2.216,-0.077,-0.662
C12,-2.673,-1.281,-0.181
C13,-1.840,-2.376,0.013
C14,-2.388,-3.567,0.485
C15,-3.749,-3.667,0.741
C16,-4.572,-2.565,0.524
C17,-4.039,-1.369,0.065
C18,1.714,1.499,0.279
H19,3.323,1.624,3.605
H20,4.834,2.597,-0.463
H21,3.844,2.585,-2.754
H22,1.509,1.862,-3.076
H23,-0.688,1.296,-2.179
H24,-0.517,-0.149,0.525
H25,-0.788,-2.311,-0.218
H26,-1.743,-4.421,0.637
H27,-4.166,-4.595,1.102
H28,-5.633,-2.634,0.716
H29,-4.658,-0.500,-0.104
H30,1.125,1.235,1.144

Bonds of each atom but hydrogen, with their lengths:
O1: C2 1.204
C2: O1 1.204, O3 1.350, C4 1.484
O3: C2 1.350, H19 0.965
C4: C2 1.484, C5 1.394, C18 1.390
C5: C4 1.394, C6 1.387, H20 1.080
C6: C5 1.387, C7 1.390, H21 1.082
C7: C6 1.390, C8 1.399, H22 1.082
C8: C7 1.399, C9 1.464, C18 1.398
C9: C8 1.464, C10 1.335, H23 1.083
C10: C9 1.335, O11 1.364, H24 1.083
O11: C10 1.364, C12 1.375
C12: O11 1.375, C13 1.389, C17 1.391
C13: C12 1.389, C14 1.393, H25 1.079
C14: C13 1.393, C15 1.388, H26 1.081
C15: C14 1.388, C16 1.392, H27 1.080
C16: C15 1.392, C17 1.388, H28 1.080
C17: C12 1.391, C16 1.388, H29 1.080
C18: C4 1.390, C8 1.398, H30 1.079

Double bonds: O1=C2, C9=C10
Aromatic bonds: C4:C5, C4:C18, C5:C6, C6:C7, C7:C8, C8:C18, C12:C13, C12:C17, C13:C14, C14:C15, C15:C16, C16:C17

SMILES: O=C(O)c1cccc(/C=C/Oc2ccccc2)c1

atom,x (Å),y (Å),z (Å)
C1,3.248,0.538,2.939
C2,2.174,0.398,1.897
C3,1.331,-0.710,1.871
C4,0.340,-0.836,0.903
C5,0.166,0.147,-0.071
C6,-0.875,0.005,-1.149
C7,-0.519,-1.119,-2.100
O8,-0.697,-1.065,-3.297
C9,-2.252,-0.334,-0.624
C10,-3.348,-0.265,-1.398
N11,-3.371,0.126,-2.721
C12,1.014,1.254,-0.050
C13,1.999,1.379,0.921
H14,3.203,-0.275,3.660
H15,4.238,0.529,2.481
H16,3.147,1.478,3.480
H17,1.447,-1.484,2.618
H18,-0.308,-1.703,0.915
H19,-0.923,0.921,-1.743
H20,-0.133,-2.038,-1.627
H21,-2.359,-0.614,0.412
H22,-4.317,-0.465,-0.963
H23,-4.210,-0.099,-3.223
H24,-2.530,-0.043,-3.255
H25,0.896,2.027,-0.798
H26,2.639,2.252,0.922

Bonds of each atom but hydrogen, with their lengths:
C1: C2 1.503, H14 1.088, H15 1.091, H16 1.089
C2: C1 1.503, C3 1.392, C13 1.395
C3: C2 1.392, C4 1.391, H17 1.082
C4: C3 1.391, C5 1.395, H18 1.082
C5: C4 1.395, C6 1.505, C12 1.395
C6: C5 1.505, C7 1.515, C9 1.512, H19 1.093
C7: C6 1.515, O8 1.211, H20 1.103
O8: C7 1.211
C9: C6 1.512, C10 1.344, H21 1.078
C10: C9 1.344, N11 1.380, H22 1.081
N11: C10 1.380, H23 1.003, H24 1.010
C12: C5 1.395, C13 1.389, H25 1.082
C13: C2 1.395, C12 1.389, H26 1.082

Double bonds: C7=O8, C9=C10
Aromatic bonds: C2:C3, C2:C13, C3:C4, C4:C5, C5:C12, C12:C13

SMILES: Cc1ccc([C@@H](C=O)/C=C\N)cc1